## Computed electron affinities of radicals (gas phase, 298.15 K, ±0.02 eV)

radical,anion,electron affinity (eV)
[C]#CN1CCC(c2ccccc2)C1,[C-]#CN1CCC(c2ccccc2)C1,1.999